## Heats of reaction, calculated (isolated molecules, 298.15 K, ±0.03 eV)

reaction                                                                                  type                                             heat of reaction (eV)  ΔG (eV)
CC(CN)S(C)=O + chlorine (ClCl) = CC(CN)S(=O)CCl + hydrogen chloride (Cl)                  chlorination of a saturated carbon               -1.094                 -1.071
CC(CN)S(C)=O + methane (C) = ethane (CC) + CS(=O)CCN                                      exchange of groups with methane                  0.188                  0.145
CC(CN)c1ccc(C#N)cc1 + chlorine (ClCl) = CC(Cl)(CN)c1ccc(C#N)cc1 + hydrogen chloride (Cl)  chlorination of a saturated carbon               -1.338                 -1.286
CC(CN)c1ccc(C#N)cc1 + chlorine (ClCl) = N#Cc1ccc(C(CN)CCl)cc1 + hydrogen chloride (Cl)    chlorination of a saturated carbon               -1.211                 -1.173
CC(CN)c1ccc(F)cc1 + chlorine (ClCl) = CC(CN)c1ccc(F)cc1Cl + hydrogen chloride (Cl)        chlorination of the aromatic ring                -1.228                 -1.190
CC(CN)c1ccc(F)cc1 + methane (C) = CCCN + Cc1ccc(F)cc1                                     exchange of groups with methane                  0.209                  0.073
CC(CN)c1ccc(N)cc1 + methane (C) = ethane (CC) + NCCc1ccc(N)cc1                            exchange of groups with methane                  0.170                  0.123
CC(CN)c1ccc(N)cc1 + chlorine (ClCl) = NCC(CCl)c1ccc(N)cc1 + hydrogen chloride (Cl)        chlorination of a saturated carbon               -1.249                 -1.229
CC(CN)c1ccco1 + nitric acid (O[N+](=O)[O-]) = CC(CN)c1cc([N+](=O)[O-])co1 + water (O)     nitration of the aromatic ring with nitric acid  -1.202                 -1.144
CC(CN)c1ccco1 + chlorine (ClCl) = CC(CN)c1ccc(Cl)o1 + hydrogen chloride (Cl)              chlorination of the aromatic ring                -1.162                 -1.139
CC(CN)c1cccs1 + methane (C) = ethane (CC) + NCCc1cccs1                                    exchange of groups with methane                  0.188                  0.140
CC(CN)c1cccs1 + nitric acid (O[N+](=O)[O-]) = CC(CN)c1sccc1[N+](=O)[O-] + water (O)       nitration of the aromatic ring with nitric acid  -1.234                 -1.145
CC([SiH3])CN + chlorine (ClCl) = CC([SiH3])(Cl)CN + hydrogen chloride (Cl)                chlorination of a saturated carbon               -1.417                 -1.376
CC([SiH3])CN + chlorine (ClCl) = CC([SiH3])C(N)Cl + hydrogen chloride (Cl)                chlorination of a saturated carbon               -1.594                 -1.561
CCC(CN)CC(N)=O + chlorine (ClCl) = CCC(Cl)(CN)CC(N)=O + hydrogen chloride (Cl)            chlorination of a saturated carbon               -1.479                 -1.424
CCC(CN)CC(N)=O + water (O) = CCC(CN)CC(=O)O + ammonia (N)                                 hydrolysis of the C(=O)-N bond                   0.054                  0.041